# Calculated bond strengths (gas phase, 298.15 K, some bonds left out, from a machine-learned potential, ±0.5 kcal/mol)

## CSC(N)C(=O)OCO

bond: radicals formed | bond dissociation enthalpy (kcal/mol)
- C-S: C[S] + N[CH]C(=O)OCO | 53.6
- C-N: CS[CH]C(=O)OCO + [NH2] | 73.1
- C-S: [CH3] + NC([S])C(=O)OCO | 75.4
- C-H: CS[C](N)C(=O)OCO + [H] | 79.1
- C-C: CS[CH]N + O=[C]OCO | 84.1
- C-H: [CH2]SC(N)C(=O)OCO + [H] | 94.5
- C-H: CSC(N)C(=O)O[CH]O + [H] | 98.2
- C-O: CSC(N)[C]=O + [O]CO | 99.5
- C-O: [CH2]OC(=O)C(N)SC + [OH] | 100.6
- N-H: CSC([NH])C(=O)OCO + [H] | 101.7
- O-H: CSC(N)C(=O)OC[O] + [H] | 107.3

## CSCOC(=O)C(N)F

- C-S: C[S] + [CH2]OC(=O)C(N)F | 72.5
- C-S: [CH3] + NC(F)C(=O)OC[S] | 73.9
- C-O: [CH2]SC + NC(F)C([O])=O | 83.5
- C-H: CSCOC(=O)[C](N)F + [H] | 88.8
- C-N: CSCOC(=O)[CH]F + [NH2] | 88.9
- C-C: CSCO[C]=O + N[CH]F | 89.5
- C-H: CS[CH]OC(=O)C(N)F + [H] | 95.4
- C-H: [CH2]SCOC(=O)C(N)F + [H] | 95.9
- C-O: CSC[O] + NC(F)[C]=O | 97.5
- C-F: CSCOC(=O)[CH]N + [F] | 98.1
- N-H: CSCOC(=O)C([NH])F + [H] | 106.5

## CSCOC(=O)C(N)N

- C-N: CSCOC(=O)[CH]N + [NH2] | 70.1
- C-S: C[S] + [CH2]OC(=O)C(N)N | 72.6
- C-S: [CH3] + NC(N)C(=O)OC[S] | 73.6
- C-H: CSCOC(=O)[C](N)N + [H] | 75.7
- C-C: CSCO[C]=O + N[CH]N | 85.4
- C-H: [CH2]SCOC(=O)C(N)N + [H] | 94.7
- C-H: CS[CH]OC(=O)C(N)N + [H] | 95.1
- C-O: CSC[O] + NC(N)[C]=O | 96.8
- N-H: CSCOC(=O)C([NH])N + [H] | 103.1

## CSCOC(=O)C(N)S

- C-S: CSCOC(=O)[CH]N + [SH] | 56.2
- C-N: CSCOC(=O)[CH]S + [NH2] | 72.3
- C-S: C[S] + [CH2]OC(=O)C(N)S | 73.2
- C-S: [CH3] + NC(S)C(=O)OC[S] | 73.8
- C-H: CSCOC(=O)[C](N)S + [H] | 79.6
- C-C: CSCO[C]=O + N[CH]S | 82.7
- S-H: CSCOC(=O)C(N)[S] + [H] | 88.8
- C-H: CS[CH]OC(=O)C(N)S + [H] | 94.5
- C-H: [CH2]SCOC(=O)C(N)S + [H] | 94.5
- C-O: CSC[O] + NC(S)[C]=O | 98.0
- N-H: CSCOC(=O)C([NH])S + [H] | 103.4